# Reaction enthalpies from bond strengths (calculated, gas phase, 298.15 K, bond dissociation enthalpies in kJ/mol, from a machine-learned potential, ±2 kJ/mol)

C#Cc1cc(C=C)n[nH]1 + ClCl -> C=Cc1cc(Cl)[nH]n1 + C#CCl
Broken: C-C in C#Cc1cc(C=C)n[nH]1 611, Cl-Cl in ClCl 242
Formed: C-Cl in C=Cc1cc(Cl)[nH]n1 420, C-Cl in C#CCl 459
ΔH = 853 - 879 = -26 kJ/mol

C#Cc1cc(CO)[nH]n1 + S -> C#Cc1cc(S)[nH]n1 + CO
Broken: C-C in C#Cc1cc(CO)[nH]n1 449, S-H in S 380
Formed: C-S in C#Cc1cc(S)[nH]n1 394, C-H in CO 402
ΔH = 829 - 796 = 33 kJ/mol